Calculated heats of reaction (isolated molecules, 298.15 K, ±4 kJ/mol)

reaction	type	reaction enthalpy (kJ/mol)
C#CC1CCC(c2ccco2)C1=O + nitric acid (O[N+](=O)[O-]) = C#CC1CCC(c2ccc([N+](=O)[O-])o2)C1=O + water (O)	nitration of the aromatic ring with nitric acid	-109
C#CC1CCC(c2ccco2)C1=O + chlorine (ClCl) = C#CC1CC(Cl)C(c2ccco2)C1=O + hydrogen chloride (Cl)	chlorination of a saturated carbon	-126